## Computed electron affinities of radicals (gas phase, 298.15 K, from a machine-learned potential, ±0.03 eV)

radical: anion, electron affinity (eV)
[CH2]C(=O)NCC(=O)OC(=O)CC1CC1: [CH2-]C(=O)NCC(=O)OC(=O)CC1CC1, 2.146
[CH2]C(=O)NCC(=O)OC(=O)Cc1ccc(Cl)cc1: [CH2-]C(=O)NCC(=O)OC(=O)Cc1ccc(Cl)cc1, 2.183
CC(=O)N[CH]C(=O)OC(=O)CC1CC1: CC(=O)N[CH-]C(=O)OC(=O)CC1CC1, 2.208
CC(=O)OC(=O)[CH]C1CC1: CC(=O)OC(=O)[CH-]C1CC1, 2.217
CC(=O)N[CH]C(=O)OC(=O)Cc1ccc(Cl)cc1: CC(=O)N[CH-]C(=O)OC(=O)Cc1ccc(Cl)cc1, 2.431
CC#CCC(=O)OC(=O)[CH]SC: CC#CCC(=O)OC(=O)[CH-]SC, 2.434
CC(=O)OC(=O)[CH]C(C)(C)C: CC(=O)OC(=O)[CH-]C(C)(C)C, 2.439
[CH2]C(=O)OC(=O)CC1CC1: [CH2-]C(=O)OC(=O)CC1CC1, 2.478
CC#C[CH]C(=O)OC(=O)CSC: CC#C[CH-]C(=O)OC(=O)CSC, 2.510
[CH2]C(=O)OC(=O)CC(C)(C)C: [CH2-]C(=O)OC(=O)CC(C)(C)C, 2.529
CC(=O)NCC(=O)OC(=O)[CH]C1CC1: CC(=O)NCC(=O)OC(=O)[CH-]C1CC1, 2.575
CC(=O)CC(=O)OC(=O)[CH]c1ccc(N)cc1: CC(=O)CC(=O)OC(=O)[CH-]c1ccc(N)cc1, 2.592
CC(=O)N[CH]C(=O)OC(=O)CC(F)(F)F: CC(=O)N[CH-]C(=O)OC(=O)CC(F)(F)F, 2.658
[CH2]C(=O)CC(=O)OC(=O)Cc1ccc(N)cc1: [CH2-]C(=O)CC(=O)OC(=O)Cc1ccc(N)cc1, 2.669
[CH2]C(=O)OC(=O)CC(F)(F)F: [CH2-]C(=O)OC(=O)CC(F)(F)F, 2.936
CC(=O)NCC(=O)OC(=O)[CH]c1ccc(Cl)cc1: CC(=O)NCC(=O)OC(=O)[CH-]c1ccc(Cl)cc1, 2.993
CC(=O)[CH]C(=O)OC(=O)Cc1ccc(N)cc1: CC(=O)[CH-]C(=O)OC(=O)Cc1ccc(N)cc1, 3.361
CC(=O)OC(=O)[CH]C(F)(F)F: CC(=O)OC(=O)[CH-]C(F)(F)F, 3.372
CC(=O)[N]CC(=O)OC(=O)CC1CC1: CC(=O)[N-]CC(=O)OC(=O)CC1CC1, 3.430
CC(=O)[N]CC(=O)OC(=O)Cc1ccc(Cl)cc1: CC(=O)[N-]CC(=O)OC(=O)Cc1ccc(Cl)cc1, 3.625
CC(=O)NCC(=O)OC(=O)[CH]C(F)(F)F: CC(=O)NCC(=O)OC(=O)[CH-]C(F)(F)F, 3.684
CC(=O)[N]CC(=O)OC(=O)CC(F)(F)F: CC(=O)[N-]CC(=O)OC(=O)CC(F)(F)F, 3.743